Computed vibrations (gas phase, harmonic):

C#CCC(=O)/C=C/[C@@H](O)OC(C)=O, C9H10O4:

Harmonic vibrations (cm^-1): 20, 40, 57, 70, 75, 98, 122, 147, 180, 215, 270, 295, 318, 373, 431, 453, 529, 548, 568, 602, 644, 649, 664, 699, 728, 828, 901, 934, 956, 972, 986, 997, 1018, 1041, 1076, 1143, 1195, 1223, 1258, 1292, 1303, 1312, 1340, 1391, 1419, 1460, 1473, 1480, 1487, 1706, 1762, 1782, 2180, 3040, 3044, 3069, 3122, 3145, 3185, 3190, 3211, 3464, 3788
Zero-point energy: 460.4 kJ/mol
Entropy at 298.15 K (vibrations below 60 cm^-1 counted as 60): 506.1 J/(mol K)
Rotational constants (GHz): 1.875, 0.309, 0.275

C#CCC(=O)/C=C\[C@@H](O)OC(C)=O, C9H10O4:

Harmonic vibrations (cm^-1): 16, 34, 50, 70, 94, 113, 129, 168, 185, 233, 297, 318, 337, 400, 437, 458, 484, 543, 564, 628, 644, 652, 664, 679, 743, 780, 846, 946, 948, 974, 982, 1013, 1040, 1063, 1075, 1144, 1148, 1223, 1240, 1288, 1292, 1306, 1390, 1411, 1418, 1462, 1479, 1484, 1487, 1690, 1755, 1783, 2179, 3041, 3067, 3112, 3122, 3144, 3179, 3183, 3196, 3462, 3789
Zero-point energy: 461.1 kJ/mol
Entropy at 298.15 K (vibrations below 60 cm^-1 counted as 60): 498.0 J/(mol K)
Rotational constants (GHz): 1.436, 0.412, 0.371

C#CCC(=O)/C=C/[C@@H](O)S, C7H8O2S:

Harmonic vibrations (cm^-1): 24, 44, 90, 96, 140, 174, 258, 275, 296, 318, 320, 391, 410, 462, 559, 616, 649, 660, 663, 722, 844, 904, 930, 948, 982, 991, 1018, 1132, 1161, 1215, 1237, 1293, 1305, 1320, 1347, 1409, 1461, 1687, 1758, 2179, 2697, 3019, 3040, 3120, 3188, 3211, 3463, 3837
Zero-point energy: 346.1 kJ/mol
Entropy at 298.15 K (vibrations below 60 cm^-1 counted as 60): 446.7 J/(mol K)
Rotational constants (GHz): 1.796, 0.536, 0.477